Computed geometry and vibrations (gas phase, Å, at the energy minimum):

CC(=O)NN(OC(F)(F)F)C(=O)O, C4H5F3N2O4:

18
C4H5F3N2O4
H 1.8694 -1.3236 2.7101
O 1.4378 -1.4979 -1.3899
C -2.0832 1.1261 -1.1975
H -0.8407 -1.1246 1.0280
C 1.0989 -0.5552 2.6873
O -0.7680 1.1224 -0.8356
H 1.4225 0.2731 3.3099
O 0.7872 0.2892 -2.6043
F -2.8489 0.5023 -0.3017
O 1.7544 0.6626 0.7222
H 0.1735 -0.9719 3.0782
F -2.4460 2.3897 -1.2636
C 0.7474 -0.5384 -1.5653
N -0.3416 -0.2342 -0.7060
H 1.4957 -0.0379 -3.1704
N -0.1335 -0.5598 0.5956
C 0.9679 -0.0693 1.2725
F -2.2928 0.5476 -2.3694

Vibrational wavenumbers, cm⁻¹: 32, 48, 55, 79, 85, 102, 131, 197, 262, 322, 330, 379, 401, 446, 499, 536, 546, 570, 622, 632, 684, 686, 735, 786, 835, 926, 945, 1022, 1046, 1059, 1178, 1226, 1235, 1254, 1308, 1317, 1407, 1445, 1478, 1496, 1514, 1792, 1849, 3062, 3142, 3165, 3663, 3800
Zero-point energy: 301 kJ/mol
Entropy at 298.15 K (vibrations below 60 cm^-1 counted as 60): 480.4 J/(mol K)
Rotational constants (GHz): 1.193, 0.608, 0.480

CC(=O)ON(C#N)C(=O)O, C4H4N2O4:

14
C4H4N2O4
O -1.5189 0.0471 0.2324
H -2.2468 1.3792 -1.8761
O 0.5829 0.6225 -0.3958
N 1.0018 -0.1367 0.6861
N 0.8875 1.0349 2.8961
O 1.1773 -2.1264 1.6692
O 0.6527 -2.0375 -0.5342
H 1.1210 -3.0749 1.5075
C -0.8103 0.6086 -0.5392
H -0.6891 0.9402 -2.6254
C -1.1699 1.3874 -1.7585
C 0.9020 -1.5236 0.5132
H -0.8074 2.4081 -1.6596
C 0.9172 0.4709 1.8843

Vibrational wavenumbers, cm⁻¹: 39, 74, 84, 93, 116, 154, 318, 330, 377, 472, 484, 513, 556, 578, 612, 690, 757, 810, 844, 1019, 1072, 1129, 1203, 1212, 1247, 1410, 1430, 1480, 1484, 1854, 1880, 2295, 3072, 3150, 3190, 3805
Zero-point energy: 238 kJ/mol
Entropy at 298.15 K (vibrations below 60 cm^-1 counted as 60): 420.0 J/(mol K)
Rotational constants (GHz): 1.972, 1.213, 0.889

CC(=O)ON(C(=O)O)C(=O)O, C4H5NO6:

16
C4H5NO6
O 2.4539 -0.1205 0.0776
O 0.0588 0.8927 0.1681
H 0.6601 2.4073 -1.8841
O 1.9189 -1.8516 1.3838
H -2.5688 -0.9696 1.5025
C 1.6711 -0.7340 0.7320
C -0.1863 0.6099 -1.1749
O -0.6046 -2.0309 1.9512
O -1.8979 -0.3858 1.1286
H -1.0440 2.5318 -1.4564
N 0.3306 -0.2480 0.8891
O -0.2819 -0.5049 -1.5809
C -0.7325 -0.9783 1.3581
H -0.5680 1.6805 -2.9512
C -0.2980 1.8935 -1.9238
H 1.0885 -2.1920 1.7803

Vibrational wavenumbers, cm⁻¹: 57, 74, 83, 97, 104, 131, 262, 340, 380, 400, 448, 484, 551, 579, 594, 673, 730, 749, 763, 799, 821, 864, 1021, 1071, 1114, 1180, 1216, 1236, 1270, 1409, 1466, 1480, 1485, 1509, 1770, 1866, 1892, 3071, 3149, 3189, 3437, 3793
Zero-point energy: 285 kJ/mol
Entropy at 298.15 K (vibrations below 60 cm^-1 counted as 60): 431.7 J/(mol K)
Rotational constants (GHz): 1.597, 1.073, 0.743

CC(=O)ON(C(=O)O)C(C)C, C6H11NO4:

22
C6H11NO4
C 0.8700 -1.8635 0.3589
C -3.0417 -0.0596 -0.5616
O -0.7305 -0.3442 -0.4030
O 1.9897 -2.1824 0.6807
C 1.3699 0.5375 0.3197
H 2.3902 -0.1522 -1.4559
H 2.6418 1.5561 -1.0862
C 1.9079 0.7516 -1.0871
C -1.8788 -0.2659 0.3586
H -3.1015 -0.8887 -1.2630
H 0.3221 1.5909 1.8865
N 0.4172 -0.5711 0.3684
H 1.4639 2.5801 0.9593
H -2.9015 0.8542 -1.1354
H 2.1750 0.2074 0.9728
H -0.0848 2.1331 0.2519
H -3.9497 0.0028 0.0264
C 0.7238 1.7846 0.8945
H 0.3106 -3.6048 0.1185
O -0.0943 -2.7367 0.0156
H 1.1012 1.0250 -1.7662
O -1.9004 -0.3542 1.5464

Vibrational wavenumbers, cm⁻¹: 40, 53, 60, 88, 89, 105, 191, 226, 254, 270, 317, 366, 374, 442, 491, 541, 560, 587, 618, 669, 778, 796, 888, 908, 938, 962, 1015, 1069, 1072, 1088, 1165, 1198, 1219, 1228, 1259, 1357, 1387, 1406, 1407, 1424, 1479, 1481, 1487, 1492, 1498, 1508, 1520, 1794, 1858, 3043, 3046, 3068, 3103, 3121, 3128, 3132, 3142, 3143, 3185, 3806
Zero-point energy: 466 kJ/mol
Entropy at 298.15 K (vibrations below 60 cm^-1 counted as 60): 468.0 J/(mol K)
Rotational constants (GHz): 1.357, 0.986, 0.713

CC(=O)ON(C(=O)O)C(F)F, C4H5F2NO4:

16
C4H5F2NO4
O 1.2953 1.3744 1.2567
O -0.5787 0.1973 -0.0033
O 1.9682 -0.5333 2.2623
C -1.3165 1.2981 -1.9305
C 1.2747 0.0568 1.4761
C -0.0543 -1.8948 0.9148
F -0.3554 -2.5067 -0.2425
N 0.3779 -0.5738 0.6397
C -0.2080 0.5124 -1.3091
H 0.7338 -2.4183 1.4443
H -1.4651 2.2198 -1.3719
H -2.2408 0.7270 -1.8879
H 1.9776 1.7235 1.8414
O 0.8323 0.1952 -1.7873
H -1.0553 1.5205 -2.9582
F -1.1857 -1.8982 1.6556

Vibrational wavenumbers, cm⁻¹: 43, 50, 54, 72, 89, 101, 196, 276, 330, 364, 408, 511, 544, 571, 580, 597, 682, 721, 772, 842, 931, 1019, 1071, 1086, 1117, 1171, 1211, 1235, 1275, 1383, 1408, 1425, 1481, 1481, 1488, 1818, 1876, 3071, 3148, 3180, 3188, 3803
Zero-point energy: 279 kJ/mol
Entropy at 298.15 K (vibrations below 60 cm^-1 counted as 60): 449.4 J/(mol K)
Rotational constants (GHz): 1.335, 1.015, 0.712

CC(=O)ON(C(=O)O)c1ccc([N+](=O)[O-])cc1, C9H8N2O6:

25
C9H8N2O6
C -0.2602 0.5806 -0.0920
O -1.7768 1.5906 2.2006
O 0.2894 -1.7170 2.0471
O -2.5253 -0.5135 2.4839
H -0.3075 2.4702 0.9352
H -1.7931 -3.8703 1.2098
H 1.6378 -0.0837 -2.8304
C 1.0372 2.5035 -0.7289
O 3.0078 1.7289 -3.5748
N 2.5474 2.4059 -2.6663
H -0.0984 -4.2437 1.6218
C -0.4950 -2.1965 1.2921
N -1.1978 -0.0680 0.7346
O -1.3555 -1.4270 0.5108
C 1.5737 1.7731 -1.7758
O 2.8412 3.5721 -2.4484
H -0.5646 -3.8419 -0.0493
C 1.2082 0.4577 -2.0028
C -0.7507 -3.6387 1.0034
C 0.1151 1.9118 0.1200
C -1.8235 0.4399 1.8499
H -0.0154 -1.1571 -1.3394
C 0.2861 -0.1388 -1.1595
H -2.9222 -0.0653 3.2395
H 1.3422 3.5272 -0.5810

Vibrational wavenumbers, cm⁻¹: 13, 34, 37, 58, 70, 83, 99, 117, 151, 239, 273, 277, 338, 366, 402, 421, 433, 500, 506, 531, 539, 574, 598, 637, 667, 693, 722, 756, 764, 786, 838, 856, 869, 874, 982, 1000, 1002, 1020, 1032, 1070, 1130, 1140, 1149, 1205, 1211, 1222, 1325, 1330, 1346, 1386, 1409, 1440, 1473, 1479, 1485, 1538, 1583, 1647, 1656, 1808, 1869, 3068, 3145, 3188, 3231, 3234, 3243, 3273, 3802
Zero-point energy: 462 kJ/mol
Entropy at 298.15 K (vibrations below 60 cm^-1 counted as 60): 533.6 J/(mol K)
Rotational constants (GHz): 0.982, 0.256, 0.215